Computed conformers of C=C[C@H](F)OC/C=C/C(F)F (gas phase, atoms numbered as in the SMILES, hydrogens last, machine-learned potential, ±0.4 kJ/mol)

| conformer | shape | ΔE (kJ/mol) |
| --- | --- | --- |
| 1 | C1-C2-C3-F4 -115°; C2-C3-O5-C6 -167°; C3-O5-C6-C7 84°; O5-C6-C7-C8 6°; C7-C8-C9-F10 -123° | 0.00 |
| 2 | C1-C2-C3-F4 -116°; C2-C3-O5-C6 -175°; C3-O5-C6-C7 169°; O5-C6-C7-C8 -2°; C7-C8-C9-F10 6° | 1.27 |
| 3 | C1-C2-C3-F4 -114°; C2-C3-O5-C6 -175°; C3-O5-C6-C7 170°; O5-C6-C7-C8 129°; C7-C8-C9-F10 -119° | 2.60 |
| 4 | C1-C2-C3-F4 -114°; C2-C3-O5-C6 -167°; C3-O5-C6-C7 86°; O5-C6-C7-C8 6°; C7-C8-C9-F10 -123° | 2.99 |
| 5 | C1-C2-C3-F4 -7°; C2-C3-O5-C6 -170°; C3-O5-C6-C7 76°; O5-C6-C7-C8 -123°; C7-C8-C9-F10 122° | 3.03 |